**Bond strengths of COP(=O)(CC(C)=O)OC (calculated, gas phase, 298.15 K, ±0.5 kcal/mol)**

bond,radicals formed,bond dissociation enthalpy (kcal/mol)
C-C,[CH2]P(=O)(OC)OC + C[C]=O,84.8
C-P,CO[P](=O)OC + [CH2]C(C)=O,87.0
C-C,COP(=O)(C[C]=O)OC + [CH3],87.5
C-O,[CH3] + COP([O])(=O)CC(C)=O,92.3
C-H,[CH2]C(=O)CP(=O)(OC)OC + [H],96.7
C-H,COP(=O)([CH]C(C)=O)OC + [H],98.3
C-H,[CH2]OP(=O)(CC(C)=O)OC + [H],100.2
O-P,C[O] + CO[P](=O)CC(C)=O,110.4